Distorted molecules, calculated positions (Å) and forces (kcal/mol/Å, ±0.2). Atoms in the order of the SMILES, hydrogens last

C[S@](=O)/C=C\C(=O)OCc1ccc(N)cc1

Energy above the relaxed shape: 170.2 kcal/mol

Positions:
C1 -2.763 2.939 -2.384
S2 -1.232 3.213 -1.432
O3 -1.026 4.587 -1.934
C4 -0.374 2.229 -2.813
C5 0.054 0.891 -2.840
C6 -0.680 0.053 -1.727
O7 -1.474 0.327 -0.979
O8 0.149 -1.102 -1.715
C9 -0.405 -1.992 -0.644
C10 0.406 -1.700 0.718
C11 1.636 -2.258 0.986
C12 2.250 -2.058 2.039
C13 1.768 -1.204 3.125
N14 2.397 -0.922 4.277
C15 0.478 -0.706 2.863
C16 -0.285 -0.938 1.635
H17 -2.928 3.176 -3.272
H18 -3.023 1.867 -2.163
H19 -3.593 3.349 -1.811
H20 0.125 2.803 -3.518
H21 0.597 0.550 -3.452
H22 -0.050 -2.947 -0.957
H23 -1.451 -1.952 -0.503
H24 2.109 -3.009 0.254
H25 3.277 -2.574 2.284
H26 3.497 -1.113 4.136
H27 2.097 -0.340 4.777
H28 0.123 -0.167 3.565
H29 -1.135 -0.488 1.562

Forces:
C1 -28.9 -114.3 235.8
S2 -21.9 0.8 -112.1
O3 29.3 23.8 31.2
C4 39.0 -89.1 39.6
C5 -268.1 175.9 248.6
C6 222.9 -48.3 -152.5
O7 -124.9 41.7 98.0
O8 -79.5 1.6 39.8
C9 108.0 4.7 29.3
C10 -104.4 9.1 -67.1
C11 -60.9 -78.0 -197.9
C12 168.1 31.5 245.1
C13 -67.3 -14.5 -85.5
N14 237.4 -283.8 -223.1
C15 47.2 -79.1 -110.8
C16 187.6 -55.6 73.9
H17 3.2 51.8 -181.2
H18 8.9 12.1 -19.9
H19 4.2 18.9 7.3
H20 9.1 44.8 -24.7
H21 171.1 -114.7 -194.0
H22 -6.0 -19.8 -8.7
H23 -21.6 8.2 -3.3
H24 -22.7 31.6 19.2
H25 -44.3 21.0 -16.8
H26 -84.2 25.1 29.3
H27 -116.4 252.9 215.8
H28 -67.2 88.7 107.2
H29 -117.6 53.0 -22.1

CN(C)CC(=S)OCc1ccccc1

Energy above the relaxed shape: 44.9 kcal/mol

Positions:
C1 1.604 -2.216 1.143
N2 2.480 -1.230 0.602
C3 2.229 0.144 1.204
C4 2.424 -1.182 -0.810
C5 1.038 -0.921 -1.417
S6 0.003 -2.114 -1.923
O7 0.897 0.411 -1.542
C8 -0.269 0.856 -2.009
C9 -1.262 1.034 -0.823
C10 -2.487 0.258 -0.790
C11 -3.338 0.440 0.265
C12 -3.181 1.291 1.231
C13 -2.028 2.055 1.214
C14 -1.138 2.053 0.195
H15 0.485 -1.924 1.064
H16 1.861 -2.238 2.269
H17 1.753 -3.126 0.786
H18 2.561 0.122 2.230
H19 2.928 0.752 0.618
H20 1.217 0.482 1.140
H21 2.707 -2.258 -1.167
H22 3.121 -0.505 -1.164
H23 -0.140 1.890 -2.402
H24 -0.772 0.249 -2.790
H25 -2.671 -0.530 -1.563
H26 -4.278 -0.244 0.294
H27 -3.792 1.344 2.152
H28 -1.852 2.821 1.944
H29 -0.134 2.490 0.120

Forces:
C1 -44.8 97.3 103.5
N2 -9.2 40.0 25.5
C3 43.2 -39.2 -25.1
C4 -26.4 -94.4 -23.1
C5 17.5 -12.0 -10.7
S6 13.2 23.8 10.3
O7 55.4 -41.9 10.9
C8 -104.0 66.8 -0.9
C9 -60.4 -9.4 -6.3
C10 66.6 7.7 -34.5
C11 -100.6 -114.9 -60.6
C12 21.1 62.4 98.5
C13 3.9 48.3 20.5
C14 48.7 -67.9 -68.2
H15 34.1 -12.8 1.3
H16 -15.3 -3.5 -35.5
H17 15.7 -90.6 -43.6
H18 -0.2 -0.6 7.8
H19 -11.1 9.9 9.1
H20 -16.7 4.6 -4.3
H21 -8.4 44.5 8.8
H22 28.9 34.4 -20.6
H23 7.7 -17.8 0.6
H24 15.8 1.0 10.7
H25 4.5 20.5 19.5
H26 38.4 27.6 -2.6
H27 2.3 -1.9 -23.4
H28 -3.4 0.5 15.6
H29 -16.5 17.5 16.6

C=C[C@H](OC(=O)CC=O)C(=O)OC

Energy above the relaxed shape: 51.4 kcal/mol

Positions:
C1 -0.528 -2.475 2.246
C2 0.242 -1.524 1.725
C3 0.093 -0.571 0.698
O4 0.849 -0.739 -0.409
C5 0.573 -0.083 -1.548
O6 -0.485 0.446 -1.772
C7 1.751 -0.086 -2.482
C8 1.325 -0.032 -3.929
O9 1.878 -0.664 -4.794
C10 -0.365 0.772 1.014
O11 0.487 1.615 0.943
O12 -1.579 0.948 1.531
C13 -1.831 2.276 2.013
H14 -1.506 -2.692 1.837
H15 -0.201 -3.054 3.096
H16 1.221 -1.305 2.131
H17 -1.129 -1.027 0.149
H18 2.314 0.827 -2.263
H19 2.403 -0.936 -2.306
H20 0.477 0.633 -4.152
H21 -1.129 2.526 2.805
H22 -1.728 2.990 1.201
H23 -2.847 2.261 2.388

Forces:
C1 -5.6 5.9 -9.9
C2 57.8 -16.0 52.6
C3 -224.5 -63.3 -103.2
O4 75.2 4.6 -8.1
C5 -11.0 8.1 -2.5
O6 4.1 -0.5 3.1
C7 -1.1 -4.1 0.2
C8 -0.8 0.4 -0.6
O9 0.3 0.0 0.2
C10 31.5 26.1 29.5
O11 2.9 39.0 -5.7
O12 3.3 -12.4 -7.7
C13 2.8 0.7 -1.6
H14 -0.6 1.5 -0.9
H15 1.8 1.3 -0.9
H16 8.8 -17.1 20.9
H17 55.5 26.6 34.9
H18 -0.4 0.0 0.7
H19 0.1 0.0 -0.1
H20 0.0 -0.1 -0.2
H21 -0.2 -0.2 -0.6
H22 -0.2 0.3 0.4
H23 0.1 -0.9 -0.4

CC/C=C/C=C/Cc1ccccc1

Energy above the relaxed shape: 134.7 kcal/mol

Positions:
C1 -2.871 3.748 0.973
C2 -3.231 2.453 0.206
C3 -2.209 1.482 0.269
C4 -1.530 0.921 -0.756
C5 -0.411 0.158 -0.731
C6 -0.050 -0.485 -2.010
C7 1.122 -1.450 -1.992
C8 1.747 -1.797 -0.759
C9 2.680 -1.113 -0.196
C10 3.352 -1.385 0.991
C11 2.718 -2.458 1.747
C12 1.880 -3.252 1.349
C13 1.313 -3.002 -0.045
H14 -1.905 4.313 0.383
H15 -3.740 4.501 1.075
H16 -2.517 3.686 2.006
H17 -3.584 2.692 -0.665
H18 -4.065 2.001 0.875
H19 -1.647 1.248 1.331
H20 -2.190 1.342 -1.688
H21 -0.183 -0.149 0.215
H22 -0.514 -0.151 -2.832
H23 1.840 -0.908 -2.562
H24 0.740 -2.284 -2.553
H25 3.318 -0.217 -0.685
H26 4.090 -0.848 1.562
H27 3.221 -2.687 2.817
H28 1.290 -4.025 1.840
H29 0.428 -3.438 -0.530

Forces:
C1 38.5 69.6 -32.4
C2 -29.0 -2.7 185.0
C3 118.6 -56.3 63.4
C4 -137.1 109.0 -44.6
C5 16.9 -73.2 -158.2
C6 40.5 14.7 206.7
C7 -42.2 32.4 -61.0
C8 -100.1 -144.5 30.6
C9 197.5 150.0 37.7
C10 -72.3 -59.0 34.7
C11 236.7 139.4 147.8
C12 -230.8 -138.0 -177.1
C13 20.4 58.4 17.3
H14 -63.6 -30.8 34.2
H15 28.6 -27.2 -16.3
H16 0.5 -18.6 -5.0
H17 -43.8 23.1 -119.1
H18 13.5 17.3 -30.0
H19 -43.1 17.7 -49.6
H20 56.1 -38.3 24.0
H21 37.5 -23.0 49.3
H22 -32.4 20.9 -70.2
H23 21.1 -0.7 -23.8
H24 10.6 -17.3 -7.0
H25 -52.3 -39.4 5.7
H26 5.2 11.0 -18.3
H27 -28.5 17.5 -52.1
H28 20.4 1.6 10.6
H29 12.7 -13.5 17.8

CC[C@H](Cl)CCc1ccc(F)cc1

Energy above the relaxed shape: 5.3 kcal/mol

Positions:
C1 2.029 -2.804 -1.287
C2 0.815 -2.036 -1.785
C3 0.005 -1.382 -0.683
Cl4 -0.743 -2.779 0.516
C5 -1.125 -0.526 -1.220
C6 -1.918 0.232 -0.153
C7 -1.048 1.149 0.665
C8 -0.619 0.782 1.941
C9 0.224 1.605 2.682
C10 0.633 2.801 2.126
F11 1.446 3.604 2.834
C12 0.228 3.204 0.866
C13 -0.614 2.368 0.143
H14 2.605 -3.198 -2.123
H15 1.731 -3.638 -0.656
H16 2.683 -2.156 -0.704
H17 0.159 -2.689 -2.365
H18 1.138 -1.233 -2.454
H19 0.655 -0.791 -0.038
H20 -1.799 -1.157 -1.803
H21 -0.677 0.195 -1.911
H22 -2.415 -0.483 0.502
H23 -2.698 0.812 -0.649
H24 -0.945 -0.162 2.359
H25 0.558 1.330 3.671
H26 0.565 4.152 0.473
H27 -0.943 2.674 -0.842

Forces:
C1 0.4 -0.8 -0.1
C2 -4.5 -7.8 6.2
C3 -8.9 -15.3 9.8
Cl4 19.0 35.9 -30.4
C5 -5.0 -8.3 6.3
C6 0.4 0.7 0.5
C7 -0.4 -0.5 0.1
C8 -0.3 -0.6 0.3
C9 -0.1 0.0 0.1
C10 -0.2 0.1 -0.2
F11 -0.1 -0.1 -0.2
C12 -0.2 -0.3 0.0
C13 0.8 0.6 0.5
H14 -0.1 0.2 0.0
H15 -0.4 0.5 0.0
H16 0.2 0.1 0.2
H17 0.8 0.5 -0.2
H18 -1.1 1.0 1.4
H19 -2.8 -6.0 6.6
H20 0.2 0.8 -0.3
H21 1.9 -0.7 0.5
H22 0.2 -0.6 -0.1
H23 0.0 0.1 -0.1
H24 0.3 0.3 -0.4
H25 0.1 -0.1 0.1
H26 0.0 0.2 -0.1
H27 -0.1 0.1 -0.4

CC#CN(O)C(=O)O

Energy above the relaxed shape: 25.0 kcal/mol

Positions:
C1 0.745 1.133 -2.492
C2 0.268 0.387 -1.348
C3 -0.071 -0.140 -0.362
N4 -0.378 -0.880 0.774
O5 -0.970 -2.059 0.405
C6 -0.475 -0.515 2.069
O7 -0.797 -1.287 2.869
O8 0.132 0.784 2.113
H9 1.526 0.611 -3.065
H10 1.243 2.132 -2.277
H11 -0.042 1.369 -3.183
H12 -1.320 -2.416 1.303
H13 0.153 0.924 3.182

Forces:
C1 32.5 27.5 -16.5
C2 31.1 48.9 -65.3
C3 -28.2 -52.5 111.3
N4 4.8 29.7 -63.9
O5 -32.2 -47.8 47.3
C6 80.3 92.5 -105.4
O7 -38.1 -41.9 92.6
O8 -32.8 -37.1 122.8
H9 -8.9 -4.5 6.8
H10 -18.0 -27.9 9.3
H11 -11.5 -0.4 -7.0
H12 18.8 16.1 -44.7
H13 2.1 -2.5 -87.4

FC/C=C\C=N\C(F)F

Energy above the relaxed shape: 19.0 kcal/mol

Positions:
F1 -2.190 2.543 -0.231
C2 -1.359 1.411 -0.276
C3 -1.201 1.051 1.178
C4 -0.333 0.014 1.532
C5 0.573 -0.680 0.664
N6 0.591 -0.623 -0.564
C7 1.455 -1.352 -1.423
F8 2.455 -1.937 -0.695
F9 2.106 -0.575 -2.233
H10 -1.780 0.748 -0.915
H11 -0.440 1.817 -0.745
H12 -1.800 1.433 1.905
H13 -0.315 -0.185 2.603
H14 1.301 -1.404 1.170
H15 0.910 -2.083 -1.994

Forces:
F1 -13.3 4.3 -8.7
C2 32.6 95.9 53.2
C3 84.6 -104.0 -61.5
C4 -48.7 65.3 16.7
C5 46.1 -59.4 70.7
N6 -24.5 28.3 -92.2
C7 3.0 -13.3 56.1
F8 -0.3 -20.9 3.3
F9 9.3 40.2 -35.4
H10 -29.6 -55.3 -35.2
H11 -3.5 -17.1 10.6
H12 -37.6 31.9 36.8
H13 7.3 -7.4 -7.7
H14 -20.4 22.8 -7.0
H15 -4.9 -11.2 0.2